Conformers, calculated (gas phase, atoms numbered as in the SMILES, hydrogens last, from a machine-learned potential, ±0.4 kJ/mol)

C=CCC/N=C(/Cc1ccc(C)cc1)OC:

conformer  shape                                                                                      ΔE (kJ/mol)
1          C1-C2-C3-C4 -130°; C2-C3-C4-N5 59°; C3-C4-N5-C6 82°; N5-C6-C7-C8 104°; C6-C7-C8-C9 135°    0.00
2          C1-C2-C3-C4 116°; C2-C3-C4-N5 -69°; C3-C4-N5-C6 146°; N5-C6-C7-C8 102°; C6-C7-C8-C9 -43°   0.13
3          C1-C2-C3-C4 118°; C2-C3-C4-N5 177°; C3-C4-N5-C6 177°; N5-C6-C7-C8 105°; C6-C7-C8-C9 140°   1.20
4          C1-C2-C3-C4 115°; C2-C3-C4-N5 176°; C3-C4-N5-C6 173°; N5-C6-C7-C8 103°; C6-C7-C8-C9 138°   1.46
5          C1-C2-C3-C4 -1°; C2-C3-C4-N5 -179°; C3-C4-N5-C6 -180°; N5-C6-C7-C8 105°; C6-C7-C8-C9 140°  2.36

C=CCC/N=C(\Cc1ccc(N)cc1)OC:

conformer  shape                                                                                      ΔE (kJ/mol)
1          C1-C2-C3-C4 -123°; C2-C3-C4-N5 -67°; C3-C4-N5-C6 130°; N5-C6-C7-C8 -102°; C6-C7-C8-C9 91°  0.00
2          C1-C2-C3-C4 118°; C2-C3-C4-N5 177°; C3-C4-N5-C6 170°; N5-C6-C7-C8 79°; C6-C7-C8-C9 61°     1.62

C=CC/N=C(/CC(F)(F)F)OC:

conformer  shape                                                                                     ΔE (kJ/mol)
1          C1-C2-C3-N4 -1°; C2-C3-N4-C5 177°; N4-C5-C6-C7 90°; C5-C6-C7-F8 57°; N4-C5-O11-C12 169°   0.00
2          C1-C2-C3-N4 -4°; C2-C3-N4-C5 93°; N4-C5-C6-C7 95°; C5-C6-C7-F8 -62°; N4-C5-O11-C12 161°   0.06
3          C1-C2-C3-N4 -4°; C2-C3-N4-C5 92°; N4-C5-C6-C7 -96°; C5-C6-C7-F8 61°; N4-C5-O11-C12 -160°  1.41

C=CC/N=C(\CC(F)(F)F)OC:

conformer  shape                                                                                      ΔE (kJ/mol)
1          C1-C2-C3-N4 -6°; C2-C3-N4-C5 89°; N4-C5-C6-C7 96°; C5-C6-C7-F8 60°; N4-C5-O11-C12 -3°      0.00
2          C1-C2-C3-N4 -130°; C2-C3-N4-C5 90°; N4-C5-C6-C7 95°; C5-C6-C7-F8 -62°; N4-C5-O11-C12 -2°   1.56
3          C1-C2-C3-N4 -127°; C2-C3-N4-C5 127°; N4-C5-C6-C7 -90°; C5-C6-C7-F8 -59°; N4-C5-O11-C12 3°  3.40
4          C1-C2-C3-N4 1°; C2-C3-N4-C5 -175°; N4-C5-C6-C7 97°; C5-C6-C7-F8 61°; N4-C5-O11-C12 -2°     3.98
5          C1-C2-C3-N4 120°; C2-C3-N4-C5 116°; N4-C5-C6-C7 -89°; C5-C6-C7-F8 63°; N4-C5-O11-C12 2°    4.53